Bond lengths and angles, computed (gas phase, atoms numbered as in the SMILES, hydrogens last):

**O=[N+]([O-])[C@@H](O)CN1CCCC[C@@H]2C[C@H](CCO)C[C@@H]21**

bond: length (Å)
O1=N2: 1.215
N2-O3: 1.223
N2-C4: 1.539
C4-O5: 1.361
C4-C6: 1.533
C6-N7: 1.458
N7-C8: 1.477
C8-C9: 1.519
C9-C10: 1.520
C10-C11: 1.524
C11-C12: 1.529
C12-C13: 1.544
C13-C14: 1.525
C14-C15: 1.520
C15-C16: 1.519
C16-O17: 1.421
C14-C18: 1.525
C18-C19: 1.530
C19-N7: 1.466
C19-C12: 1.562
C4-H20: 1.086
O5-H21: 0.975
C6-H22: 1.085
C6-H23: 1.093
C8-H24: 1.098
C8-H25: 1.090
C9-H26: 1.092
C9-H27: 1.092
C10-H28: 1.092
C10-H29: 1.095
C11-H30: 1.093
C11-H31: 1.094
C12-H32: 1.092
C13-H33: 1.095
C13-H34: 1.090
C14-H35: 1.094
C15-H36: 1.095
C15-H37: 1.095
C16-H38: 1.093
C16-H39: 1.089
O17-H40: 0.959
C18-H41: 1.096
C18-H42: 1.089
C19-H43: 1.102

angle: value (degrees)
O1-N2-O3: 125.9
O1-N2-C4: 119.0
O3-N2-C4: 115.1
N2-C4-O5: 110.9
N2-C4-C6: 108.4
O5-C4-C6: 111.6
C4-C6-N7: 109.4
C6-N7-C8: 111.7
C6-N7-C19: 113.2
C8-N7-C19: 111.9
N7-C8-C9: 113.0
C8-C9-C10: 114.2
C9-C10-C11: 114.4
C10-C11-C12: 114.7

**O=[N+]([O-])[C@@H](O)Cc1cnoc1**

bond: length (Å)
O1=N2: 1.220
N2-O3: 1.216
N2-C4: 1.527
C4-O5: 1.377
C4-C6: 1.519
C6-C7: 1.491
C7:C8: 1.424
C8:N9: 1.306
N9:O10: 1.393
O10:C11: 1.339
C11:C7: 1.356
C4-H12: 1.093
O5-H13: 0.967
C6-H14: 1.090
C6-H15: 1.087
C8-H16: 1.077
C11-H17: 1.076

angle: value (degrees)
O1-N2-O3: 126.0
O1-N2-C4: 117.1
O3-N2-C4: 116.9
N2-C4-O5: 109.5
N2-C4-C6: 109.2
O5-C4-C6: 110.8
C4-C6-C7: 112.4
C6-C7-C8: 129.1
C6-C7-C11: 128.3
C8-C7-C11: 102.6
C7-C8-N9: 112.3
C8-N9-O10: 105.5
N9-O10-C11: 108.6
O10-C11-C7: 110.9

**O=[N+]([O-])[C@@H](O)Cc1nc(F)no1**

bond: length (Å)
O1=N2: 1.221
N2-O3: 1.215
N2-C4: 1.536
C4-O5: 1.361
C4-C6: 1.530
C6-C7: 1.485
C7:N8: 1.300
N8:C9: 1.359
C9-F10: 1.298
C9:N11: 1.298
N11:O12: 1.403
O12:C7: 1.331
C4-H13: 1.085
O5-H14: 0.969
C6-H15: 1.090
C6-H16: 1.088

angle: value (degrees)
O1-N2-O3: 126.5
O1-N2-C4: 115.6
O3-N2-C4: 117.8
N2-C4-O5: 111.3
N2-C4-C6: 106.3
O5-C4-C6: 115.3
C4-C6-C7: 112.0
C6-C7-N8: 127.4
C6-C7-O12: 118.9
N8-C7-O12: 113.6
C7-N8-C9: 100.9
N8-C9-F10: 121.3
N8-C9-N11: 117.0
F10-C9-N11: 121.7

**O=[N+]([O-])[C@@H](O)Cc1ncc(Cl)nn1**

bond: length (Å)
O1=N2: 1.220
N2-O3: 1.218
N2-C4: 1.537
C4-O5: 1.362
C4-C6: 1.529
C6-C7: 1.501
C7:N8: 1.344
N8:C9: 1.316
C9:C10: 1.401
C10-Cl11: 1.712
C10:N12: 1.315
N12:N13: 1.333
N13:C7: 1.330
C4-H14: 1.085
O5-H15: 0.971
C6-H16: 1.087
C6-H17: 1.090
C9-H18: 1.081

angle: value (degrees)
O1-N2-O3: 126.2
O1-N2-C4: 116.3
O3-N2-C4: 117.4
N2-C4-O5: 110.9
N2-C4-C6: 105.8
O5-C4-C6: 115.1
C4-C6-C7: 112.4
C6-C7-N8: 118.2
C6-C7-N13: 116.3
N8-C7-N13: 125.4
C7-N8-C9: 115.3
N8-C9-C10: 120.0
C9-C10-Cl11: 120.0
C9-C10-N12: 122.5

**O=[N+]([O-])[C@@H](O)Cc1nncnc1Sc1cc(Cl)ccc1F**

bond: length (Å)
O1=N2: 1.219
N2-O3: 1.218
N2-C4: 1.525
C4-O5: 1.369
C4-C6: 1.529
C6-C7: 1.496
C7:N8: 1.323
N8:N9: 1.337
N9:C10: 1.323
C10:N11: 1.340
N11:C12: 1.316
C12-S13: 1.758
S13-C14: 1.759
C14:C15: 1.393
C15:C16: 1.388
C16-Cl17: 1.728
C16:C18: 1.389
C18:C19: 1.389
C19:C20: 1.382
C20-F21: 1.334
C12:C7: 1.413
C20:C14: 1.391
C4-H22: 1.086
O5-H23: 0.963
C6-H24: 1.091
C6-H25: 1.091
C10-H26: 1.081
C15-H27: 1.080
C18-H28: 1.079
C19-H29: 1.080

angle: value (degrees)
O1-N2-O3: 126.5
O1-N2-C4: 116.6
O3-N2-C4: 116.9
N2-C4-O5: 110.7
N2-C4-C6: 105.3
O5-C4-C6: 114.5
C4-C6-C7: 111.0
C6-C7-N8: 116.3
C6-C7-C12: 123.4
N8-C7-C12: 120.2
C7-N8-N9: 119.7
N8-N9-C10: 117.4
N9-C10-N11: 127.1
C10-N11-C12: 115.0

**O=[N+]([O-])[C@@H](O)c1ncccn1**

bond: length (Å)
O1=N2: 1.217
N2-O3: 1.217
N2-C4: 1.543
C4-O5: 1.361
C4-C6: 1.514
C6:N7: 1.329
N7:C8: 1.334
C8:C9: 1.388
C9:C10: 1.385
C10:N11: 1.335
N11:C6: 1.329
C4-H12: 1.084
O5-H13: 0.968
C8-H14: 1.082
C9-H15: 1.079
C10-H16: 1.081

angle: value (degrees)
O1-N2-O3: 126.6
O1-N2-C4: 117.1
O3-N2-C4: 116.3
N2-C4-O5: 110.0
N2-C4-C6: 105.4
O5-C4-C6: 113.0
C4-C6-N7: 117.3
C4-C6-N11: 115.1
N7-C6-N11: 127.6
C6-N7-C8: 115.5
N7-C8-C9: 122.2
C8-C9-C10: 116.9
C9-C10-N11: 121.7
C10-N11-C6: 116.0